Vibrations (calculated, isolated molecules, harmonic)

O=C(Nc1ccoc1)[C@H]1CC[C@@H]2[C@H]1CS[C@H]1NCCCN[C@H]21, C16H23N3O2S:

Harmonic vibrations (cm^-1): 17, 37, 46, 74, 91, 95, 113, 129, 146, 165, 186, 213, 236, 262, 279, 324, 333, 338, 354, 376, 381, 418, 421, 450, 466, 483, 547, 589, 609, 614, 645, 668, 684, 727, 734, 746, 770, 780, 791, 796, 807, 832, 851, 858, 872, 886, 893, 909, 918, 945, 968, 1000, 1002, 1009, 1020, 1030, 1033, 1058, 1081, 1089, 1093, 1110, 1131, 1134, 1149, 1176, 1180, 1206, 1215, 1217, 1227, 1234, 1244, 1263, 1266, 1275, 1284, 1287, 1295, 1298, 1305, 1316, 1319, 1333, 1341, 1362, 1371, 1382, 1388, 1390, 1398, 1402, 1416, 1439, 1473, 1485, 1488, 1491, 1498, 1500, 1513, 1522, 1536, 1586, 1656, 1734, 2950, 2964, 2993, 2995, 3000, 3022, 3034, 3036, 3042, 3073, 3076, 3082, 3084, 3091, 3094, 3119, 3122, 3254, 3292, 3336, 3525, 3528, 3656
Zero-point energy: 242.3 kcal/mol
Entropy at 298.15 K (vibrations below 60 cm^-1 counted as 60): 597.0 J/(mol K)
Rotational constants (GHz): 0.820, 0.105, 0.099

O=C(Nc1ccoc1)N[C@H]1CC[C@H](CCO)C1, C12H18N2O3:

Harmonic vibrations (cm^-1): 29, 44, 56, 77, 98, 112, 135, 157, 193, 228, 252, 288, 303, 326, 330, 357, 395, 424, 452, 479, 529, 578, 588, 611, 639, 643, 691, 710, 767, 774, 779, 820, 830, 862, 882, 884, 903, 919, 954, 970, 972, 1008, 1014, 1038, 1053, 1056, 1095, 1100, 1106, 1132, 1162, 1179, 1207, 1218, 1242, 1247, 1259, 1265, 1302, 1318, 1328, 1332, 1338, 1351, 1357, 1373, 1393, 1394, 1400, 1428, 1439, 1475, 1483, 1492, 1499, 1516, 1524, 1543, 1571, 1683, 1760, 3010, 3031, 3037, 3038, 3049, 3056, 3057, 3064, 3102, 3105, 3115, 3125, 3280, 3285, 3309, 3574, 3622, 3830
Zero-point energy: 187.9 kcal/mol
Entropy at 298.15 K (vibrations below 60 cm^-1 counted as 60): 533.5 J/(mol K)
Rotational constants (GHz): 0.818, 0.281, 0.221

O=C(Nc1ccoc1)c1ccccc1C(F)F, C12H9F2NO2:

Harmonic vibrations (cm^-1): 36, 45, 70, 94, 105, 122, 172, 185, 231, 254, 348, 355, 358, 378, 430, 498, 556, 564, 579, 610, 641, 646, 685, 724, 733, 757, 777, 793, 805, 855, 860, 885, 906, 910, 986, 1009, 1014, 1049, 1055, 1066, 1091, 1095, 1144, 1168, 1182, 1217, 1238, 1252, 1295, 1300, 1323, 1325, 1383, 1417, 1422, 1488, 1528, 1541, 1600, 1626, 1653, 1656, 1730, 3120, 3192, 3204, 3214, 3221, 3255, 3292, 3335, 3629
Zero-point energy: 120.5 kcal/mol
Entropy at 298.15 K (vibrations below 60 cm^-1 counted as 60): 497.9 J/(mol K)
Rotational constants (GHz): 0.887, 0.284, 0.229

O=C(Nc1ccon1)[C@]1(C(F)(F)F)CCCCS1, C10H11F3N2O2S:

Harmonic vibrations (cm^-1): 31, 39, 57, 82, 90, 114, 163, 173, 196, 233, 257, 270, 296, 346, 358, 367, 374, 401, 412, 474, 526, 556, 573, 587, 598, 667, 688, 703, 716, 759, 800, 802, 846, 866, 884, 891, 913, 920, 953, 970, 992, 1009, 1051, 1070, 1088, 1093, 1135, 1166, 1169, 1197, 1203, 1211, 1249, 1273, 1294, 1320, 1323, 1340, 1382, 1393, 1404, 1443, 1477, 1481, 1488, 1509, 1511, 1545, 1648, 1766, 3035, 3058, 3067, 3070, 3083, 3104, 3121, 3125, 3277, 3321, 3597
Zero-point energy: 134.4 kcal/mol
Entropy at 298.15 K (vibrations below 60 cm^-1 counted as 60): 533.9 J/(mol K)
Rotational constants (GHz): 0.777, 0.231, 0.223